A distorted molecule, calculated positions (Å) and forces (kJ/mol/Å, ±0.9). Atoms in the order of the SMILES, hydrogens last

## CCCC(F)F

Energy above the relaxed shape: 423.3 kJ/mol

atom x y z Fx Fy Fz
C1 -1.244 -1.694 0.006 208.3 453.8 294.6
C2 -0.697 -0.202 -0.135 -243.0 43.9 794.6
C3 0.734 0.157 0.256 -481.9 297.2 -562.9
C4 1.066 1.580 -0.141 201.7 -547.0 -573.1
F5 2.341 1.747 0.023 266.7 58.2 -49.3
F6 0.634 2.058 -1.379 73.1 -118.1 79.7
H7 -0.676 -2.153 -0.641 196.9 -294.6 -395.3
H8 -0.803 -2.006 0.911 -48.7 -78.5 155.6
H9 -2.265 -1.715 -0.090 -199.4 -38.0 -15.9
H10 -1.128 0.094 -0.974 -59.3 202.2 -391.5
H11 -1.246 0.490 0.731 19.6 -167.2 -197.0
H12 1.074 -0.075 1.120 195.0 -153.6 535.0
H13 1.095 -0.243 -0.527 444.8 -407.9 -454.8
H14 0.621 2.036 0.477 -574.0 749.3 780.3